Proton affinity by substituent, computed (isolated molecules, 298.15 K, ±2 kJ/mol)

substituent  molecule                       product                            proton affinity (kJ/mol)
nitro        CC(=O)CNC(=O)C(N)[N+](=O)[O-]  CC(=O)CNC(=[OH+])C(N)[N+](=O)[O-]  884
chloro       CC(=O)CNC(=O)C(N)Cl            CC(=O)CNC(=[OH+])C(N)Cl            893
fluoro       CC(=O)CNC(=O)C(N)F             CC(=O)CNC(=[OH+])C(N)F             900
ethyl        CCC(N)C(=O)NCC(C)=O            CCC(N)C(=[OH+])NCC(C)=O            932
H            CC(=O)CNC(=O)CN                CC(=O)CNC(=[OH+])CN                932
methylthio   CSC(N)C(=O)NCC(C)=O            CSC(N)C(=[OH+])NCC(C)=O            936
methoxy      COC(N)C(=O)NCC(C)=O            COC(N)C(=[OH+])NCC(C)=O            938
benzyl       CC(=O)CNC(=O)C(N)Cc1ccccc1     CC(=O)CNC(=[OH+])C(N)Cc1ccccc1     952